Computed reaction enthalpies from bond strengths (isolated molecules, 298.15 K, bond dissociation enthalpies in kcal/mol, machine-learned potential, ±0.6 kcal/mol)

O=Cc1ccc2nc(Cl)[nH]c2c1 + Cl (hydrogen chloride) → O=Cc1cc2[nH]c(Cl)nc2cc1Cl + [H][H] (hydrogen)
Broken: C-H in O=Cc1ccc2nc(Cl)[nH]c2c1 113.9, Cl-H in Cl (hydrogen chloride) 103.0
Formed: C-Cl in O=Cc1cc2[nH]c(Cl)nc2cc1Cl 95.1, H-H in [H][H] (hydrogen) 104.1
ΔH = 216.9 - 199.2 = 17.7 kcal/mol

O=Cc1ccc2nc[nH]c2c1 + O (water) → O=Cc1ccc2nc(O)[nH]c2c1 + [H][H] (hydrogen)
Broken: C-H in O=Cc1ccc2nc[nH]c2c1 116.0, O-H in O (water) 118.6
Formed: C-O in O=Cc1ccc2nc(O)[nH]c2c1 121.6, H-H in [H][H] (hydrogen) 104.1
ΔH = 234.6 - 225.7 = 8.9 kcal/mol